Heats of reaction, calculated (isolated molecules, 298.15 K, ±0.03 eV)

reaction,type,ΔH (eV),Gibbs energy of reaction (eV)
CC(CCN)c1ccccc1 + O[N+](=O)[O-] -> CC(CCN)c1cccc([N+](=O)[O-])c1 + O,nitration of the aromatic ring with nitric acid,-1.370,-1.300
CC(CCN)c1ccccc1 + ClCl -> CC(c1ccccc1)C(Cl)CN + Cl,chlorination of a saturated carbon,-1.379,-1.337
CC(CCN)c1ccccc1 + O[N+](=O)[O-] -> CC(CCN)c1ccc([N+](=O)[O-])cc1 + O,nitration of the aromatic ring with nitric acid,-1.331,-1.279
CC(CCN)c1ccccc1 + ClCl -> CC(CC(N)Cl)c1ccccc1 + Cl,chlorination of a saturated carbon,-1.609,-1.569
CC(CCN)c1ccccc1 + ClCl -> CC(CCN)c1ccc(Cl)cc1 + Cl,chlorination of the aromatic ring,-1.291,-1.267
CC(CCN)c1ccccc1 + ClCl -> CC(CCN)c1ccccc1Cl + Cl,chlorination of the aromatic ring,-1.280,-1.237
CC(CCN)c1ccccc1 + C -> CCCN + CCc1ccccc1,exchange of groups with methane,0.198,0.074